Computed positions (Å) and forces (eV/Å, ±0.009), one bond to hydrogen stretched or pressed. Atoms in the order of the SMILES, hydrogens last

| molecule | bond | relaxed length (Å) | length (Å) | force on H, away from its neighbour (eV/Å) | energy above the relaxed shape (eV) |
| --- | --- | --- | --- | --- | --- |
| Nc1ccc([C@@H](O)/C=C\CO)cc1 | N1–H14 | 1.006 | 1.106 | -3.331 | 0.185 |
| C=CO[C@@H](/C=C/c1cccs1)C(F)(F)F | C1–H17 | 1.078 | 1.187 | -2.858 | 0.172 |
| O=CN(CCc1ccccc1)C[C@@H]1CO1 | C9–H23 | 1.080 | 1.296 | -4.168 | 0.549 |
| C=C[C@H]1CC[C@H](CO)CC1 | C9–H23 | 1.097 | 1.009 | 3.525 | 0.140 |
| C=C(C)N1C[C@@H]1CF | C3–H13 | 1.089 | 1.417 | -4.479 | 0.992 |
| C#CC[C@@H]1CC[C@@H](c2ccc(Cl)cc2)C1=O | C5–H22 | 1.088 | 1.304 | -3.929 | 0.523 |
| N/C=C\[C@@H]1CO1 | C2–H9 | 1.081 | 1.406 | -4.734 | 1.035 |

Nc1ccc([C@@H](O)/C=C\CO)cc1

26
positions, forces
N 1.270 0.046 4.211 1.186 2.493 1.461
C 0.978 0.252 2.863 0.027 0.110 0.073
C 0.090 -0.598 2.194 -0.006 0.009 0.001
C -0.164 -0.432 0.843 0.012 -0.014 -0.004
C 0.471 0.579 0.118 0.002 0.010 -0.006
C 0.242 0.726 -1.367 0.010 0.003 -0.012
O 0.876 -0.335 -2.096 0.029 0.011 0.020
C -1.216 0.794 -1.711 0.005 -0.014 -0.009
C -1.995 -0.083 -2.350 -0.005 0.000 0.004
C -1.626 -1.434 -2.916 -0.021 0.011 0.002
O -1.024 -2.309 -1.978 0.024 0.013 0.000
C 1.356 1.420 0.785 -0.005 -0.036 0.017
C 1.610 1.264 2.143 0.012 0.030 -0.047
H 1.631 0.945 4.745 -1.177 -2.674 -1.602
H 0.546 -0.426 4.726 -0.024 0.082 0.084
H -0.403 -1.390 2.742 -0.016 -0.018 0.016
H -0.860 -1.092 0.340 0.007 0.003 0.009
H 0.692 1.675 -1.682 -0.006 -0.014 0.006
H 1.775 -0.402 -1.764 -0.034 0.002 -0.014
H -1.679 1.704 -1.348 -0.006 0.015 0.004
H -3.033 0.207 -2.470 0.014 -0.003 -0.003
H -2.535 -1.929 -3.250 -0.004 -0.009 0.002
H -0.979 -1.306 -3.787 0.008 0.001 -0.006
H -0.148 -1.937 -1.827 -0.019 -0.013 0.002
H 1.853 2.213 0.240 0.005 0.011 -0.001
H 2.304 1.927 2.645 -0.018 -0.009 0.005

C=CO[C@@H](/C=C/c1cccs1)C(F)(F)F

24
positions, forces
C 2.334 1.295 -1.603 -0.870 1.336 2.103
C 2.427 -0.031 -1.670 -0.066 0.028 0.189
O 2.150 -0.936 -0.689 0.003 -0.008 -0.014
C 1.893 -0.424 0.596 0.013 -0.009 0.016
C 0.477 0.022 0.807 -0.038 -0.015 -0.017
C -0.495 -0.199 -0.083 0.013 0.014 0.046
C -1.882 0.200 0.064 0.012 -0.001 -0.011
C -2.894 -0.048 -0.829 -0.024 0.003 -0.001
C -4.149 0.465 -0.407 0.029 0.013 0.021
C -4.068 1.097 0.801 -0.012 -0.019 -0.029
S -2.475 1.070 1.429 0.008 -0.002 0.002
C 2.259 -1.551 1.555 -0.034 0.014 -0.007
F 1.536 -2.646 1.346 0.003 -0.005 0.007
F 3.544 -1.882 1.445 0.030 -0.007 0.001
F 2.051 -1.152 2.817 0.001 -0.003 -0.010
H 2.609 1.869 -2.473 -0.021 0.066 0.055
H 1.943 1.879 -0.647 0.940 -1.405 -2.304
H 2.745 -0.547 -2.562 0.015 0.007 -0.040
H 2.589 0.391 0.820 0.002 -0.004 -0.002
H 0.277 0.529 1.743 0.004 0.001 0.001
H -0.254 -0.715 -1.004 -0.005 -0.009 -0.014
H -2.735 -0.583 -1.754 0.004 0.006 0.008
H -5.065 0.371 -0.968 -0.009 -0.002 -0.006
H -4.857 1.576 1.355 0.000 0.002 0.004

O=CN(CCc1ccccc1)C[C@@H]1CO1

30
positions, forces
O -3.212 0.934 -1.286 -0.032 -0.027 -0.038
C -2.465 1.375 -0.434 0.034 0.025 0.031
N -1.117 1.425 -0.542 0.007 0.016 0.044
C -0.488 0.977 -1.779 0.044 0.008 0.001
C -0.624 -0.532 -2.021 0.035 -0.017 -0.027
C -0.146 -1.350 -0.855 -0.036 0.020 -0.021
C -1.052 -1.793 0.109 0.033 0.020 -0.038
C -0.613 -2.479 1.236 0.039 -0.127 0.219
C 0.744 -2.734 1.412 1.181 -1.826 2.973
C 1.654 -2.307 0.449 0.145 -0.143 0.227
C 1.209 -1.622 -0.675 -0.048 0.006 -0.008
C -0.321 2.092 0.471 -0.035 -0.003 -0.019
C 0.802 1.252 1.006 -0.007 -0.015 0.000
C 1.981 1.901 1.575 -0.013 0.016 -0.015
O 2.029 1.321 0.269 0.011 -0.004 -0.003
H -2.832 1.773 0.524 0.001 0.001 0.008
H 0.564 1.254 -1.718 -0.028 -0.008 -0.002
H -0.944 1.509 -2.615 -0.003 -0.001 -0.011
H -0.042 -0.771 -2.914 -0.014 0.010 0.025
H -1.667 -0.755 -2.231 -0.011 -0.005 0.002
H -2.108 -1.593 -0.029 0.017 -0.011 0.016
H -1.327 -2.816 1.974 -0.014 0.001 -0.002
H 1.155 -3.375 2.461 -1.318 2.064 -3.373
H 2.710 -2.506 0.576 -0.017 0.010 -0.016
H 1.925 -1.277 -1.410 0.007 -0.007 0.014
H 0.107 3.016 0.071 0.006 0.003 -0.004
H -0.990 2.358 1.291 0.000 -0.001 -0.001
H 0.544 0.252 1.338 0.001 0.006 0.006
H 2.032 2.983 1.595 0.006 -0.010 0.004
H 2.559 1.381 2.327 0.009 -0.003 0.009

C=C[C@H]1CC[C@H](CO)CC1

26
positions, forces
C -2.429 2.667 -1.570 0.011 -0.021 0.010
C -1.236 2.077 -1.503 -0.041 0.028 -0.009
C -0.873 0.986 -0.548 0.013 -0.022 0.011
C -0.481 -0.292 -1.295 0.029 -0.006 0.020
C -0.069 -1.404 -0.336 -0.022 0.030 0.009
C 1.072 -0.964 0.576 0.070 0.006 -0.035
C 1.456 -2.054 1.553 0.034 0.026 -0.020
O 1.911 -3.183 0.818 0.003 -0.025 0.033
C 0.689 0.309 1.325 2.513 0.692 -2.001
C 0.274 1.421 0.368 0.074 0.026 -0.040
H -3.235 2.374 -0.908 0.006 0.005 -0.005
H -2.633 3.451 -2.284 0.000 0.002 0.000
H -0.450 2.394 -2.182 0.010 -0.001 -0.006
H -1.747 0.766 0.076 -0.005 -0.001 -0.006
H 0.354 -0.063 -1.966 -0.002 0.000 -0.001
H -1.310 -0.619 -1.923 -0.020 -0.005 -0.014
H -0.927 -1.679 0.288 0.001 -0.005 -0.007
H 0.223 -2.297 -0.887 -0.001 -0.013 -0.007
H 1.950 -0.753 -0.045 0.004 -0.020 -0.009
H 2.243 -1.689 2.222 -0.012 -0.006 -0.011
H 0.585 -2.318 2.164 -0.011 -0.008 0.010
H 2.149 -3.872 1.439 -0.006 0.017 -0.025
H -0.080 0.104 1.946 -2.692 -0.712 2.161
H 1.520 0.644 1.949 0.054 0.005 -0.052
H 1.131 1.700 -0.255 -0.012 0.018 -0.005
H -0.018 2.314 0.924 0.001 -0.011 -0.002

C=C(C)N1C[C@@H]1CF

18
positions, forces
C 1.084 -0.350 -2.090 -0.026 0.040 -0.047
C 0.112 0.031 -1.256 -0.413 -0.037 0.026
C -0.834 1.156 -1.530 -3.260 -1.352 -0.038
N -0.179 -0.653 -0.054 0.030 -0.021 0.033
C 0.908 -1.196 0.739 0.015 0.018 -0.020
C 0.172 0.014 1.194 -0.027 0.006 0.015
C -0.826 -0.062 2.296 -0.010 0.002 -0.022
F -1.767 0.949 2.146 0.008 -0.003 0.008
H 1.220 0.157 -3.032 -0.011 -0.008 -0.020
H 1.728 -1.187 -1.866 0.024 0.013 0.023
H -0.615 1.625 -2.485 -0.244 -0.089 -0.043
H -0.773 1.909 -0.744 -0.319 -0.100 0.033
H -2.166 0.674 -1.540 4.206 1.540 0.037
H 1.918 -1.044 0.381 0.011 0.001 0.007
H 0.709 -2.152 1.201 -0.002 -0.017 0.000
H 0.704 0.955 1.104 0.009 0.006 0.001
H -1.349 -1.016 2.264 0.000 0.000 -0.005
H -0.353 0.075 3.268 0.007 0.002 0.010

C#CC[C@@H]1CC[C@@H](c2ccc(Cl)cc2)C1=O

29
positions, forces
C 1.855 -1.013 -3.840 -0.040 0.005 0.012
C 0.673 -0.995 -3.601 0.034 0.001 -0.013
C -0.751 -0.945 -3.274 -0.024 0.017 -0.015
C -1.024 -0.117 -2.019 -0.136 0.087 -0.097
C -0.499 1.316 -1.999 -2.127 2.149 -1.451
C -0.319 1.616 -0.507 -0.143 0.156 -0.064
C 0.283 0.327 0.050 0.032 -0.022 -0.046
C 0.257 0.109 1.538 0.000 0.010 -0.019
C -0.263 1.063 2.409 -0.016 0.022 -0.014
C -0.282 0.848 3.783 0.004 -0.005 0.035
C 0.227 -0.338 4.289 0.001 0.002 -0.024
Cl 0.206 -0.617 5.998 0.001 -0.001 0.008
C 0.757 -1.304 3.443 0.003 -0.010 -0.018
C 0.771 -1.075 2.074 -0.006 0.016 0.051
C -0.414 -0.760 -0.776 0.032 -0.009 0.035
O -0.470 -1.935 -0.515 -0.010 0.038 -0.026
H 2.891 -1.044 -4.067 0.019 -0.004 -0.002
H -1.301 -0.530 -4.120 0.009 0.001 0.019
H -1.115 -1.959 -3.107 0.001 0.002 0.001
H -2.105 -0.112 -1.844 0.016 -0.011 0.006
H 0.468 1.356 -2.505 -0.119 0.139 -0.100
H -1.301 2.157 -2.591 2.449 -2.525 1.751
H 0.303 2.489 -0.319 -0.010 -0.016 -0.014
H -1.296 1.795 -0.051 0.030 -0.009 -0.005
H 1.325 0.273 -0.296 -0.012 -0.008 0.008
H -0.655 1.995 2.027 0.005 -0.014 0.004
H -0.683 1.592 4.455 0.002 -0.007 -0.008
H 1.151 -2.222 3.854 -0.005 0.016 -0.001
H 1.174 -1.828 1.414 0.009 -0.017 -0.014

N/C=C\[C@@H]1CO1

13
positions, forces
N 1.410 -0.055 1.178 -0.099 0.020 0.453
C 0.109 0.331 1.457 -0.684 0.534 3.876
C -0.889 0.480 0.572 -0.185 0.085 0.396
C -0.790 0.302 -0.891 0.100 -0.034 0.005
C -0.236 -0.904 -1.514 0.006 -0.028 -0.010
O 0.521 0.312 -1.493 0.009 0.008 -0.016
H 1.687 0.099 0.220 -0.071 0.057 -0.077
H 2.093 0.250 1.847 -0.021 -0.018 -0.022
H -0.166 0.515 2.823 0.939 -0.632 -4.597
H -1.862 0.752 0.955 0.022 -0.013 -0.030
H -1.519 0.854 -1.474 -0.010 0.018 0.019
H -0.574 -1.208 -2.496 -0.002 -0.002 0.005
H 0.149 -1.685 -0.870 -0.007 0.004 -0.004